# Proton affinity by substituent, calculated (gas phase, 298.15 K, ±0.6 kcal/mol)

substituent,molecule,product,proton affinity (kcal/mol)
4-cyanophenyl,N#Cc1ccc(C(N)(O)CC(N)=O)cc1,N#Cc1ccc(C([NH3+])(O)CC(N)=O)cc1,219.8
H,NC(=O)CC(N)O,NC(=O)CC([NH3+])O,223.9
acetoxy,CC(=O)OC(N)(O)CC(N)=O,CC(=O)OC([NH3+])(O)CC(N)=O,224.8
4-fluorophenyl,NC(=O)CC(N)(O)c1ccc(F)cc1,NC(=O)CC([NH3+])(O)c1ccc(F)cc1,225.1
4-methoxyphenyl,COc1ccc(C(N)(O)CC(N)=O)cc1,COc1ccc(C([NH3+])(O)CC(N)=O)cc1,230.1